Computed positions (Å), a molecule relaxed and distorted. Atoms in the order of the SMILES, hydrogens last

CC#CBC[N+](=O)[O-]

Relaxed:
atom,x (Å),y (Å),z (Å)
C1,2.249,-1.894,-0.131
C2,1.055,-1.187,0.304
C3,0.061,-0.591,0.671
B4,-1.149,0.193,1.067
C5,-1.694,1.377,0.183
N6,-0.902,1.588,-1.051
O7,-1.237,0.965,-2.046
O8,0.059,2.339,-0.979
H9,2.087,-2.969,-0.101
H10,3.078,-1.658,0.535
H11,2.525,-1.605,-1.143
H12,-1.748,-0.042,2.065
H13,-1.663,2.308,0.748
H14,-2.721,1.177,-0.123

0.132 eV higher:
atom,x (Å),y (Å),z (Å)
C1,2.249,-1.887,-0.162
C2,1.048,-1.145,0.319
C3,0.042,-0.552,0.705
B4,-1.145,0.221,1.118
C5,-1.690,1.372,0.198
N6,-0.903,1.605,-1.034
O7,-1.230,0.976,-2.035
O8,0.093,2.322,-0.947
H9,2.090,-2.941,-0.120
H10,3.035,-1.638,0.495
H11,2.542,-1.579,-1.150
H12,-1.762,-0.030,2.060
H13,-1.644,2.322,0.731
H14,-2.730,1.204,-0.132